Calculated enthalpies of homolysis (gas phase, 298.15 K, some bonds left out, ±0.5 kcal/mol)

NS(=O)(=O)c1c[nH]nn1:

| bond | radicals formed | enthalpy of homolysis (kcal/mol) |
| --- | --- | --- |
| C-H | NS(=O)(=O)c1[c][nH]nn1 + [H] | 123.4 |
| N-H | NS(=O)(=O)C1=C[N]N=N1 + [H] | 109.4 |
| N-H | [NH]S(=O)(=O)c1c[nH]nn1 + [H] | 107.4 |
| C-S | N[S](=O)=O + [c]1c[nH]nn1 | 88.3 |
| N-S | [NH2] + O=[S](=O)c1c[nH]nn1 | 79.1 |

CC(=O)C1C=C1S(C)(=O)=O:

| bond | radicals formed | enthalpy of homolysis (kcal/mol) |
| --- | --- | --- |
| C-H | CC(=O)C1[C]=C1S(C)(=O)=O + [H] | 111.8 |
| C-H | [CH2]S(=O)(=O)C1=CC1C(C)=O + [H] | 104.7 |
| C-H | [CH2]C(=O)C1C=C1S(C)(=O)=O + [H] | 96.1 |
| C-H | CC(=O)[C]1C=C1S(C)(=O)=O + [H] | 95.4 |
| C-C | [CH3] + CS(=O)(=O)C1=CC1[C]=O | 86.6 |
| C-C | C[C]=O + CS(=O)(=O)C1=C[CH]1 | 79.7 |
| C-S | CC(=O)C1[C]=C1 + C[S](=O)=O | 76.6 |
| C-S | CC(=O)C1C=C1[S](=O)=O + [CH3] | 74.7 |

CCc1ccc(OC)cn1:

| bond | radicals formed | enthalpy of homolysis (kcal/mol) |
| --- | --- | --- |
| C-H | CCc1[c]cc(OC)cn1 + [H] | 112.2 |
| C-H | CCc1c[c]c(OC)cn1 + [H] | 111.9 |
| C-H | CCc1ccc(OC)[c]n1 + [H] | 105.1 |
| C-H | [CH2]Cc1ccc(OC)cn1 + [H] | 101.9 |
| C-O | CCc1cc[c]cn1 + C[O] | 101.3 |
| C-C | [CH2]C + COc1cc[c]nc1 | 99.2 |
| C-H | [CH2]Oc1ccc(CC)nc1 + [H] | 97.6 |
| C-H | C[CH]c1ccc(OC)cn1 + [H] | 87.2 |
| C-C | [CH3] + [CH2]c1ccc(OC)cn1 | 78.2 |
| C-O | CCc1ccc([O])cn1 + [CH3] | 64.1 |

CCc1cccc2ccc(C)cc12:

| bond | radicals formed | enthalpy of homolysis (kcal/mol) |
| --- | --- | --- |
| C-H | CCc1cc[c]c2ccc(C)cc12 + [H] | 113.1 |
| C-H | CCc1cccc2[c]cc(C)cc12 + [H] | 112.7 |
| C-H | CCc1c[c]cc2ccc(C)cc12 + [H] | 112.6 |
| C-H | CCc1cccc2c[c]c(C)cc12 + [H] | 112.6 |
| C-H | CCc1[c]ccc2ccc(C)cc12 + [H] | 112.2 |
| C-H | CCc1cccc2ccc(C)[c]c12 + [H] | 111.8 |
| C-C | CCc1cccc2cc[c]cc12 + [CH3] | 103.5 |
| C-C | [CH2]C + Cc1ccc2ccc[c]c2c1 | 102.0 |
| C-H | [CH2]Cc1cccc2ccc(C)cc12 + [H] | 101.3 |
| C-H | [CH2]c1ccc2cccc(CC)c2c1 + [H] | 88.7 |
| C-H | C[CH]c1cccc2ccc(C)cc12 + [H] | 86.7 |
| C-C | [CH3] + [CH2]c1cccc2ccc(C)cc12 | 76.2 |

CC(=O)C=C=CCC(F)(F)F:

| bond | radicals formed | enthalpy of homolysis (kcal/mol) |
| --- | --- | --- |
| C-F | CC(=O)C=C=CC[C](F)F + [F] | 127.4 |
| C-H | [CH2]C(=O)C=C=CCC(F)(F)F + [H] | 96.5 |
| C-H | CC(=O)[C]=C=CCC(F)(F)F + [H] | 92.7 |
| C-H | CC(=O)C=C=C[CH]C(F)(F)F + [H] | 91.0 |
| C-C | [CH2]C=C=CC(C)=O + F[C](F)F | 87.7 |
| C-H | CC(=O)C=C=[C]CC(F)(F)F + [H] | 87.6 |
| C-C | [CH3] + O=[C]C=C=CCC(F)(F)F | 86.9 |
| C-C | [CH]=C=CC(C)=O + [CH2]C(F)(F)F | 80.1 |
| C-C | C[C]=O + [CH]=C=CCC(F)(F)F | 75.9 |

FC(F)(F)OC1c2ccccc2CNC1SCOc1nnno1:

| bond | radicals formed | enthalpy of homolysis (kcal/mol) |
| --- | --- | --- |
| C-F | [F] + F[C](F)OC1c2ccccc2CNC1SCOc1nnno1 | 126.7 |
| C-H | FC(F)(F)OC1c2[c]cccc2CNC1SCOc1nnno1 + [H] | 113.5 |
| C-H | FC(F)(F)OC1c2c[c]ccc2CNC1SCOc1nnno1 + [H] | 113.4 |
| C-H | FC(F)(F)OC1c2ccc[c]c2CNC1SCOc1nnno1 + [H] | 112.9 |
| C-H | FC(F)(F)OC1c2cc[c]cc2CNC1SCOc1nnno1 + [H] | 112.9 |
| C-O | F[C](F)F + [O]C1c2ccccc2CNC1SCOc1nnno1 | 103.0 |
| N-H | FC(F)(F)OC1c2ccccc2C[N]C1SCOc1nnno1 + [H] | 96.7 |
| C-H | FC(F)(F)OC1c2ccccc2CNC1S[CH]Oc1nnno1 + [H] | 95.7 |
| C-H | FC(F)(F)O[C]1c2ccccc2CNC1SCOc1nnno1 + [H] | 85.0 |
| C-H | FC(F)(F)OC1[C](SCOc2nnno2)NCc2ccccc21 + [H] | 83.8 |
| C-O | [O]C(F)(F)F + [CH]1c2ccccc2CNC1SCOc1nnno1 | 82.7 |
| C-H | FC(F)(F)OC1c2ccccc2[CH]NC1SCOc1nnno1 + [H] | 80.1 |
| C-S | FC(F)(F)OC1c2ccccc2CNC1[S] + [CH2]Oc1nnno1 | 75.9 |
| C-O | [CH2]SC1NCc2ccccc2C1OC(F)(F)F + [O]c1nnno1 | 68.1 |
| C-S | FC(F)(F)OC1[CH]NCc2ccccc21 + [S]COc1nnno1 | 66.4 |

CC(C)C(NC(=O)c1ccccc1)C(F)(F)F:

| bond | radicals formed | enthalpy of homolysis (kcal/mol) |
| --- | --- | --- |
| C-F | CC(C)C(NC(=O)c1ccccc1)[C](F)F + [F] | 126.9 |
| C-H | CC(C)C(NC(=O)c1cc[c]cc1)C(F)(F)F + [H] | 112.9 |
| C-H | CC(C)C(NC(=O)c1c[c]ccc1)C(F)(F)F + [H] | 112.9 |
| C-H | CC(C)C(NC(=O)c1[c]cccc1)C(F)(F)F + [H] | 110.8 |
| N-H | CC(C)C([N]C(=O)c1ccccc1)C(F)(F)F + [H] | 107.4 |
| C-C | CC(C)C(N[C]=O)C(F)(F)F + [c]1ccccc1 | 102.3 |
| C-H | [CH2]C(C)C(NC(=O)c1ccccc1)C(F)(F)F + [H] | 102.1 |
| C-H | C[C](C)C(NC(=O)c1ccccc1)C(F)(F)F + [H] | 97.8 |
| C-N | CC(C)C([NH])C(F)(F)F + O=[C]c1ccccc1 | 97.4 |
| C-H | CC(C)[C](NC(=O)c1ccccc1)C(F)(F)F + [H] | 96.6 |
| C-N | CC(C)[CH]C(F)(F)F + [NH]C(=O)c1ccccc1 | 94.5 |
| C-C | CC(C)[CH]NC(=O)c1ccccc1 + F[C](F)F | 92.1 |
| C-C | [CH3] + C[CH]C(NC(=O)c1ccccc1)C(F)(F)F | 88.4 |
| C-C | C[CH]C + O=C(N[CH]C(F)(F)F)c1ccccc1 | 82.5 |

CCCOc1ncon1:

| bond | radicals formed | enthalpy of homolysis (kcal/mol) |
| --- | --- | --- |
| C-H | CCCOc1n[c]on1 + [H] | 118.7 |
| C-O | CCC[O] + [c]1ncon1 | 112.0 |
| C-H | [CH2]CCOc1ncon1 + [H] | 101.9 |
| C-H | C[CH]COc1ncon1 + [H] | 99.8 |
| C-H | CC[CH]Oc1ncon1 + [H] | 98.9 |
| C-C | [CH3] + [CH2]COc1ncon1 | 91.0 |
| C-C | [CH2]C + [CH2]Oc1ncon1 | 90.6 |
| C-O | [CH2]CC + [O]c1ncon1 | 75.6 |